**Bond lengths and angles (computed, isolated molecules, atoms numbered as in the SMILES, hydrogens last)**

CC(=O)OCC(=O)NCc1cccs1

bond: length (Å)
C1-C2: 1.496
C2=O3: 1.208
C2-O4: 1.342
O4-C5: 1.438
C5-C6: 1.523
C6=O7: 1.219
C6-N8: 1.353
N8-C9: 1.452
C9-C10: 1.499
C10:C11: 1.368
C11:C12: 1.422
C12:C13: 1.365
C13:S14: 1.712
S14:C10: 1.721

angle: value (degrees)
C1-C2-O3: 125.4
C1-C2-O4: 110.9
O3-C2-O4: 123.6
C2-O4-C5: 116.7
O4-C5-C6: 110.6
C5-C6-O7: 121.5
C5-C6-N8: 114.7
O7-C6-N8: 123.8
C6-N8-C9: 120.3
N8-C9-C10: 113.0
C9-C10-C11: 127.2
C9-C10-S14: 121.7
C11-C10-S14: 111.0
C10-C11-C12: 113.0

CP(C)NCC[C@@H](CCC(=O)O)[C@@]1(C[C@H](O)OCO)N[C@@]1(O)CO

bond: length (Å)
C1-P2: 1.835
P2-C3: 1.823
P2-N4: 1.691
N4-C5: 1.461
C5-C6: 1.523
C6-C7: 1.530
C7-C8: 1.531
C8-C9: 1.534
C9-C10: 1.502
C10=O11: 1.205
C10-O12: 1.350
C7-C13: 1.524
C13-C14: 1.522
C14-C15: 1.516
C15-O16: 1.400
C15-O17: 1.420
O17-C18: 1.419
C18-O19: 1.391
C13-N20: 1.499
N20-C21: 1.440
C21-O22: 1.399
C21-C23: 1.504
C23-O24: 1.415
C21-C13: 1.496

angle: value (degrees)
C1-P2-C3: 99.2
C1-P2-N4: 106.0
C3-P2-N4: 99.5
P2-N4-C5: 118.5
N4-C5-C6: 111.1
C5-C6-C7: 112.8
C6-C7-C8: 112.9
C6-C7-C13: 111.8
C8-C7-C13: 110.9
C7-C8-C9: 113.7
C8-C9-C10: 111.7
C9-C10-O11: 125.8
C9-C10-O12: 111.9
O11-C10-O12: 122.3

CP(C)NCC[C@@H](CCC(=O)O)[C@@]1(C[C@H](O)OCO)N[C@]1(O)CO

bond: length (Å)
C1-P2: 1.840
P2-C3: 1.834
P2-N4: 1.706
N4-C5: 1.460
C5-C6: 1.520
C6-C7: 1.533
C7-C8: 1.530
C8-C9: 1.532
C9-C10: 1.499
C10=O11: 1.200
C10-O12: 1.363
C7-C13: 1.542
C13-C14: 1.523
C14-C15: 1.525
C15-O16: 1.399
C15-O17: 1.409
O17-C18: 1.417
C18-O19: 1.385
C13-N20: 1.510
N20-C21: 1.464
C21-O22: 1.389
C21-C23: 1.505
C23-O24: 1.424
C21-C13: 1.481

angle: value (degrees)
C1-P2-C3: 97.5
C1-P2-N4: 104.6
C3-P2-N4: 101.0
P2-N4-C5: 123.4
N4-C5-C6: 111.8
C5-C6-C7: 115.3
C6-C7-C8: 111.4
C6-C7-C13: 115.4
C8-C7-C13: 112.5
C7-C8-C9: 111.8
C8-C9-C10: 110.6
C9-C10-O11: 126.8
C9-C10-O12: 111.6
O11-C10-O12: 121.5

CP(C)NCC[C@@H](CCC(=O)O)[C@]1(C[C@@H](O)OCO)N[C@@]1(O)CO

bond: length (Å)
C1-P2: 1.840
P2-C3: 1.830
P2-N4: 1.695
N4-C5: 1.450
C5-C6: 1.532
C6-C7: 1.526
C7-C8: 1.540
C8-C9: 1.523
C9-C10: 1.522
C10=O11: 1.201
C10-O12: 1.346
C7-C13: 1.526
C13-C14: 1.520
C14-C15: 1.515
C15-O16: 1.409
C15-O17: 1.411
O17-C18: 1.399
C18-O19: 1.410
C13-N20: 1.501
N20-C21: 1.448
C21-O22: 1.398
C21-C23: 1.513
C23-O24: 1.407
C21-C13: 1.500

angle: value (degrees)
C1-P2-C3: 97.4
C1-P2-N4: 104.7
C3-P2-N4: 99.1
P2-N4-C5: 120.3
N4-C5-C6: 115.1
C5-C6-C7: 113.8
C6-C7-C8: 112.1
C6-C7-C13: 114.7
C8-C7-C13: 110.1
C7-C8-C9: 112.6
C8-C9-C10: 117.2
C9-C10-O11: 121.2
C9-C10-O12: 119.0
O11-C10-O12: 119.8

OCN1CC[C@@H](S)C1

bond: length (Å)
O1-C2: 1.404
C2-N3: 1.440
N3-C4: 1.463
C4-C5: 1.539
C5-C6: 1.545
C6-S7: 1.817
C6-C8: 1.524
C8-N3: 1.458

angle: value (degrees)
O1-C2-N3: 111.4
C2-N3-C4: 112.6
C2-N3-C8: 114.1
C4-N3-C8: 104.1
N3-C4-C5: 104.4
C4-C5-C6: 104.5
C5-C6-S7: 113.4
C5-C6-C8: 102.8
S7-C6-C8: 112.0
C6-C8-N3: 101.8

Oc1c(C(F)F)ccc2ccccc12

bond: length (Å)
O1-C2: 1.360
C2:C3: 1.379
C3-C4: 1.497
C4-F5: 1.380
C4-F6: 1.350
C3:C7: 1.415
C7:C8: 1.367
C8:C9: 1.417
C9:C10: 1.416
C10:C11: 1.371
C11:C12: 1.412
C12:C13: 1.371
C13:C14: 1.416
C14:C2: 1.422
C14:C9: 1.416

angle: value (degrees)
O1-C2-C3: 123.4
O1-C2-C14: 116.0
C3-C2-C14: 120.6
C2-C3-C4: 120.2
C2-C3-C7: 119.8
C4-C3-C7: 119.9
C3-C4-F5: 110.6
C3-C4-F6: 111.5
F5-C4-F6: 106.6
C3-C7-C8: 120.9
C7-C8-C9: 120.3
C8-C9-C10: 121.8
C8-C9-C14: 119.6
C10-C9-C14: 118.6